Calculated geometry (gas phase, Å, at the energy minimum)

**CC(C)[C@@H]1c2n[nH]cc2S[C@@H]2C[C@H]([P@@](C)CC#N)N[C@@H]21, C14H21N4PS**

41
CC(C)[C@@H]1c2n[nH]cc2S[C@@H]2C[C@H]([P@@](C)CC#N)N[C@@H]21 C14H21N4PS
S -3.172 -0.058 -0.959
H 0.102 -3.791 3.012
N -0.540 -2.931 -0.795
H 0.451 2.498 0.067
H -0.853 -3.930 1.535
C -1.126 -1.255 1.006
N 0.505 0.416 0.182
H -1.545 -3.166 2.973
H 2.522 3.723 -2.978
P 1.879 1.733 -1.753
C -0.918 1.570 -1.327
H -0.848 0.885 -2.177
H -2.112 -1.288 1.488
C -0.844 0.233 0.734
C -1.967 -2.231 -2.403
H -0.612 -3.848 -2.606
H 3.261 1.174 0.152
H -1.291 2.529 -1.683
N 2.658 4.170 0.956
C 3.203 2.059 -0.481
H -2.421 -2.238 -3.378
H 0.815 -2.076 1.378
C 2.934 3.227 0.344
C -2.173 -1.442 -1.293
H 0.705 -0.140 2.885
C 0.435 1.643 -0.618
H -0.717 -0.814 3.700
C -0.633 -3.288 2.385
H -0.890 0.771 1.682
H 0.690 -0.361 -0.452
C -0.111 -1.925 1.940
C -1.831 0.960 -0.253
C 1.634 3.421 -2.424
H 0.799 3.398 -3.123
C -1.267 -1.925 -0.322
H 1.433 4.153 -1.642
C 0.199 -1.064 3.159
H 4.158 2.181 -0.989
N -0.998 -3.108 -2.051
H 0.846 -1.611 3.845
H -2.360 1.745 0.286

Rotational constants (GHz): 0.423, 0.207, 0.176

**CC(C)[C@@H]1c2nonc2C[C@H]2CCC[C@@H]21, C12H18N2O**

33
CC(C)[C@@H]1c2nonc2C[C@H]2CCC[C@@H]21 C12H18N2O
H 1.100 2.858 1.858
H 1.579 -2.633 -0.428
C 0.093 0.311 1.106
N 2.485 0.835 1.647
H 1.060 2.244 -0.710
C 2.255 -0.686 0.054
O 3.699 0.408 1.173
H -0.451 3.689 1.702
C -0.535 -0.845 0.296
H -0.466 1.678 -1.397
C -0.422 1.734 0.790
C -2.007 -0.732 -0.088
H -0.421 -1.751 0.909
H -1.512 1.674 0.833
H -0.357 3.288 -0.700
H -0.262 2.370 2.862
H -2.629 -2.758 -0.580
H -2.679 -0.784 0.769
N 3.540 -0.534 0.188
H -0.503 -3.207 -1.343
H -0.153 0.138 2.157
C 1.585 0.180 0.967
H -2.183 0.222 -0.585
C 0.132 -1.172 -1.049
C -0.025 2.256 -0.587
H 2.108 -1.697 -1.819
C 1.573 -1.634 -0.873
C -2.218 -1.885 -1.086
H 0.128 -0.271 -1.667
H -2.924 -1.609 -1.867
H -0.793 -2.197 -2.747
C -0.815 -2.210 -1.658
C 0.020 2.720 1.868

Rotational constants (GHz): 0.867, 0.561, 0.388

**CC(C)/C=C(/Cc1cccc([Si](C)(C)C)c1)n1nnnc1Cl, C16H23ClN4Si**

45
CC(C)/C=C(/Cc1cccc([Si](C)(C)C)c1)n1nnnc1Cl C16H23ClN4Si
N -0.709 2.849 -0.326
C -2.308 -0.504 -3.293
C -0.328 1.151 3.993
H 2.790 -0.353 1.720
C 1.035 -0.360 -1.186
C 1.467 -2.193 0.305
C 0.962 0.712 1.853
H -1.055 1.628 3.333
H 0.974 1.771 5.611
H 0.686 3.029 4.405
H 1.546 0.027 3.706
H 2.619 0.955 0.545
C -1.199 1.005 0.587
C 1.557 -0.833 0.018
C 0.384 -1.201 -2.094
C 0.127 1.232 -3.924
N -1.664 1.885 -0.265
C 0.312 -2.564 -1.776
C 2.093 0.138 1.042
H -0.178 -3.252 -2.454
H -0.576 2.611 5.570
Si -0.470 -0.509 -3.618
H -2.669 -1.508 -3.062
H -0.151 1.900 -3.107
H -0.405 -2.630 -4.911
C 0.860 -3.059 -0.598
H -1.440 -0.715 4.089
H 1.867 -2.573 1.237
N 0.287 2.575 0.446
Cl -1.947 -0.437 1.035
N -0.007 1.408 1.062
C -0.084 -1.602 -5.084
H 1.121 0.699 -1.407
H 0.986 -1.617 -5.296
H 1.210 1.271 -4.044
H -2.544 0.145 -2.448
H -0.324 1.626 -4.836
C 0.787 0.588 3.168
H -2.860 -0.140 -4.162
H -1.833 0.435 5.373
H -0.599 -1.242 -5.977
C -1.024 0.031 4.765
H -0.319 -0.467 5.432
C 0.223 2.207 4.950
H 0.803 -4.116 -0.375

Rotational constants (GHz): 0.445, 0.167, 0.152

**CC(C)/C=C/[C@@H](S[C@@H]1Cc2nsc(C#N)c21)c1nn[nH]c1Br, C14H14BrN5S2**

36
CC(C)/C=C/[C@@H](S[C@@H]1Cc2nsc(C#N)c21)c1nn[nH]c1Br C14H14BrN5S2
H -0.882 3.682 1.413
N 1.453 4.158 3.541
S 0.257 1.836 -0.391
C 0.456 0.060 -0.840
C -3.970 -1.092 -2.260
H -3.061 -2.016 -0.551
N 3.472 -1.328 0.603
C -0.826 -0.697 -0.684
C -1.546 -1.128 -1.720
C 0.835 3.319 2.745
H 0.722 0.115 -1.897
H -1.154 -0.895 0.330
H -1.275 2.619 2.788
H -4.911 -1.636 -2.185
H -4.094 -0.120 -1.785
C -0.491 2.945 2.110
C 1.555 2.302 2.107
H -1.191 -0.931 -2.730
C 4.002 1.607 2.028
C 2.882 2.374 2.433
H -2.449 -3.157 -3.319
S 3.047 3.717 3.530
Br 3.860 -0.036 -1.878
H -3.639 -3.811 -2.193
N 2.565 -1.626 1.539
C 2.911 -0.657 -0.421
H -3.762 -0.926 -3.319
N 4.928 0.991 1.699
C 1.580 -0.569 -0.095
C 0.305 1.767 1.409
H -1.919 -3.845 -1.782
N 1.415 -1.177 1.115
H 4.451 -1.481 0.781
C -2.702 -3.258 -2.261
C -2.835 -1.883 -1.612
H 0.013 0.776 1.750

Rotational constants (GHz): 0.243, 0.145, 0.105